# Reaction enthalpies from bond strengths, calculated (isolated molecules, 298.15 K, bond dissociation enthalpies in kcal/mol, ±0.5 kcal/mol)

NCC(F)CC(F)F + N (ammonia) -> NCC(F)F + NCCF: ΔH 12.8 kcal/mol
  broken: C-C in NCC(F)CC(F)F 94.2, N-H in N (ammonia) 107.2
  formed: C-N in NCC(F)F 88.6, C-H in NCCF 100.0

CC#CC1=CCCC1 + CCl (chloromethane) -> CC#CC1=CCCC1C + Cl (hydrogen chloride): ΔH -9.6 kcal/mol
  broken: C-H in CC#CC1=CCCC1 85.9, C-Cl in CCl (chloromethane) 83.6
  formed: C-C in CC#CC1=CCCC1C 76.1, H-Cl in Cl (hydrogen chloride) 103.0